# Computed conformers (gas phase, atoms numbered as in the SMILES, hydrogens last, ±0.1 kcal/mol)

## C#C[C@]1(C)[C@H](F)C[C@@]1(C)/C=N\O

conformer: shape, relative energy (kcal/mol)
- 1: C7-C8-C10-N11 -49°; C10-N11-O12-H24 180°, 0.00
- 2: C7-C8-C10-N11 162°; C10-N11-O12-H24 -180°, 0.11
- 3: C7-C8-C10-N11 174°; C10-N11-O12-H24 -180°, 0.79
- 4: C7-C8-C10-N11 -60°; C10-N11-O12-H24 -179°, 0.80
- 5: C7-C8-C10-N11 29°; C10-N11-O12-H24 -179°, 1.34

## C#C[C@]1(C)[C@@H](F)C[C@]1(C)/C=N/O

- 1: C7-C8-C10-N11 10°; C10-N11-O12-H24 -180°, 0.00
- 2: C7-C8-C10-N11 15°; C10-N11-O12-H24 179°, 1.69
- 3: C7-C8-C10-N11 132°; C10-N11-O12-H24 180°, 1.80

## COC(=O)COC(=O)[C@H]1C[C@](Cl)(Nc2cnccn2)[C@@](F)(Cl)C1

- 1: C1-O2-C3-O4 1°; O2-C3-C5-O6 176°; C3-C5-O6-C7 -72°; C5-O6-C7-O8 -7°; O6-C7-C9-C10 51°, 0.00
- 2: C1-O2-C3-O4 -1°; O2-C3-C5-O6 -175°; C3-C5-O6-C7 72°; C5-O6-C7-O8 6°; O6-C7-C9-C10 -155°, 0.46
- 3: C1-O2-C3-O4 0°; O2-C3-C5-O6 178°; C3-C5-O6-C7 -73°; C5-O6-C7-O8 -10°; O6-C7-C9-C10 179°, 1.01
- 4: C1-O2-C3-O4 4°; O2-C3-C5-O6 12°; C3-C5-O6-C7 67°; C5-O6-C7-O8 8°; O6-C7-C9-C10 54°, 2.09
- 5: C1-O2-C3-O4 0°; O2-C3-C5-O6 174°; C3-C5-O6-C7 -71°; C5-O6-C7-O8 -7°; O6-C7-C9-C10 50°, 2.84

## COC(=O)COC(=O)[C@H]1C[C@](F)(Cl)[C@](Cl)(Nc2cnccn2)C1

- 1: C1-O2-C3-O4 1°; O2-C3-C5-O6 176°; C3-C5-O6-C7 -71°; C5-O6-C7-O8 -10°; O6-C7-C9-C10 176°, 0.00
- 2: C1-O2-C3-O4 -3°; O2-C3-C5-O6 -9°; C3-C5-O6-C7 -70°; C5-O6-C7-O8 -7°; O6-C7-C9-C10 -176°, 0.12
- 3: C1-O2-C3-O4 0°; O2-C3-C5-O6 -175°; C3-C5-O6-C7 72°; C5-O6-C7-O8 9°; O6-C7-C9-C10 61°, 0.18
- 4: C1-O2-C3-O4 0°; O2-C3-C5-O6 177°; C3-C5-O6-C7 -72°; C5-O6-C7-O8 -10°; O6-C7-C9-C10 -68°, 0.25
- 5: C1-O2-C3-O4 -4°; O2-C3-C5-O6 -10°; C3-C5-O6-C7 -68°; C5-O6-C7-O8 -9°; O6-C7-C9-C10 -172°, 0.68

## COC(=O)COC(=O)[C@H]1C[C@@](F)(Cl)[C@@](Cl)(Nc2cnccn2)C1

- 1: C1-O2-C3-O4 -1°; O2-C3-C5-O6 -176°; C3-C5-O6-C7 72°; C5-O6-C7-O8 9°; O6-C7-C9-C10 71°, 0.00
- 2: C1-O2-C3-O4 -2°; O2-C3-C5-O6 -11°; C3-C5-O6-C7 -69°; C5-O6-C7-O8 -5°; O6-C7-C9-C10 -113°, 0.82
- 3: C1-O2-C3-O4 0°; O2-C3-C5-O6 -175°; C3-C5-O6-C7 72°; C5-O6-C7-O8 10°; O6-C7-C9-C10 73°, 1.17
- 4: C1-O2-C3-O4 0°; O2-C3-C5-O6 176°; C3-C5-O6-C7 -73°; C5-O6-C7-O8 -6°; O6-C7-C9-C10 48°, 2.16

## COC(=O)COC(=O)[C@@H]1C[C@](Cl)(Nc2cnccn2)[C@@](F)(Cl)C1

- 1: C1-O2-C3-O4 -3°; O2-C3-C5-O6 -9°; C3-C5-O6-C7 -70°; C5-O6-C7-O8 -6°; O6-C7-C9-C10 -60°, 0.00
- 2: C1-O2-C3-O4 0°; O2-C3-C5-O6 179°; C3-C5-O6-C7 -73°; C5-O6-C7-O8 -10°; O6-C7-C9-C10 -68°, 0.53
- 3: C1-O2-C3-O4 -1°; O2-C3-C5-O6 -176°; C3-C5-O6-C7 72°; C5-O6-C7-O8 5°; O6-C7-C9-C10 -52°, 1.27
- 4: C1-O2-C3-O4 3°; O2-C3-C5-O6 11°; C3-C5-O6-C7 70°; C5-O6-C7-O8 5°; O6-C7-C9-C10 81°, 1.43
- 5: C1-O2-C3-O4 -3°; O2-C3-C5-O6 -10°; C3-C5-O6-C7 -71°; C5-O6-C7-O8 -2°; O6-C7-C9-C10 176°, 2.54